Bonds broken and formed, calculated (gas phase, 298.15 K, bond dissociation enthalpies in kJ/mol, from a machine-learned potential, ±2 kJ/mol)

CC(C)(C)CNC(=O)CC(F)(F)F + O -> OCC(F)(F)F + CC(C)(C)CNC=O
Broken: C-C in CC(C)(C)CNC(=O)CC(F)(F)F 370.8, O-H in O 496.4
Formed: C-O in OCC(F)(F)F 397.9, C-H in CC(C)(C)CNC=O 393.4
ΔH = 867.2 - 791.3 = 75.9 kJ/mol

CC(C)(C)CNC(=O)CC(N)=O + CCl -> CNC(=O)CC(=O)NCC(C)(C)C + Cl
Broken: N-H in CC(C)(C)CNC(=O)CC(N)=O 478.8, C-Cl in CCl 349.7
Formed: N-C in CNC(=O)CC(=O)NCC(C)(C)C 406.6, H-Cl in Cl 431.1
ΔH = 828.5 - 837.7 = -9.2 kJ/mol

CC(C)(C)CNC(=O)CCO + F -> CF + CC(C)CNC(=O)CCO
Broken: C-C in CC(C)(C)CNC(=O)CCO 369.2, F-H in F 570.3
Formed: C-F in CF 461.5, C-H in CC(C)CNC(=O)CCO 407.8
ΔH = 939.5 - 869.3 = 70.2 kJ/mol